Calculated positions (Å), a molecule relaxed and distorted. Atoms in the order of the SMILES, hydrogens last

CN(C)/C=C/C=C\C=C/c1cccs1

140 meV higher:
29
positions
C -3.466 2.155 3.143
N -3.028 1.882 1.789
C -3.936 1.076 1.006
C -1.682 1.676 1.609
C -1.094 0.912 0.661
C 0.341 0.864 0.532
C 1.054 0.158 -0.377
C 0.479 -0.620 -1.450
C 1.139 -1.444 -2.294
C 2.549 -1.803 -2.239
C 3.401 -1.933 -1.168
C 4.712 -2.329 -1.542
C 4.843 -2.502 -2.891
S 3.374 -2.186 -3.707
H -2.767 2.841 3.617
H -4.447 2.625 3.120
H -3.523 1.317 3.703
H -4.954 1.403 1.200
H -3.854 0.009 1.247
H -3.726 1.209 -0.053
H -1.058 2.230 2.302
H -1.702 0.328 -0.016
H 0.899 1.454 1.252
H 2.133 0.210 -0.327
H -0.582 -0.502 -1.630
H 0.576 -1.883 -3.109
H 3.084 -1.788 -0.147
H 5.518 -2.489 -0.843
H 5.720 -2.797 -3.441

Relaxed:
29
positions
C -3.466 2.155 3.143
N -3.028 1.882 1.789
C -3.936 1.076 1.006
C -1.682 1.676 1.609
C -1.094 0.912 0.661
C 0.341 0.864 0.532
C 1.054 0.158 -0.377
C 0.479 -0.620 -1.450
C 1.139 -1.444 -2.294
C 2.549 -1.803 -2.239
C 3.401 -1.933 -1.168
C 4.712 -2.329 -1.542
C 4.843 -2.502 -2.891
S 3.374 -2.186 -3.707
H -2.767 2.841 3.617
H -4.447 2.625 3.120
H -3.528 1.244 3.752
H -4.954 1.403 1.200
H -3.854 0.009 1.247
H -3.726 1.209 -0.053
H -1.058 2.230 2.302
H -1.702 0.328 -0.016
H 0.899 1.454 1.252
H 2.133 0.210 -0.327
H -0.582 -0.502 -1.630
H 0.576 -1.883 -3.109
H 3.084 -1.788 -0.147
H 5.518 -2.489 -0.843
H 5.720 -2.797 -3.441